Calculated bonds broken and formed (gas phase, 298.15 K, bond dissociation enthalpies in kJ/mol, machine-learned potential, ±2 kJ/mol)

COC(=O)CC=C=CBr + C (methane) → CC (ethane) + O=C(O)CC=C=CBr: ΔH -29.1 kJ/mol
  broken: C-O in COC(=O)CC=C=CBr 370.6, C-H in C (methane) 438.0
  formed: C-C in CC (ethane) 376.5, O-H in O=C(O)CC=C=CBr 461.2

CCCc1ccccc1 + OO (hydrogen peroxide) → O (water) + CCCc1cccc(O)c1: ΔH -282.2 kJ/mol
  broken: H-C in CCCc1ccccc1 470.4, O-O in OO (hydrogen peroxide) 209.5
  formed: H-O in O (water) 496.4, C-O in CCCc1cccc(O)c1 465.7

C=CCC(=O)CC(F)(F)F + Cl (hydrogen chloride) → O=C(CCl)CC(F)(F)F + C=C (ethylene): ΔH 48.0 kJ/mol
  broken: C-C in C=CCC(=O)CC(F)(F)F 392.1, Cl-H in Cl (hydrogen chloride) 431.1
  formed: C-Cl in O=C(CCl)CC(F)(F)F 313.1, C-H in C=C (ethylene) 462.1